Electron affinities of radicals (computed, isolated molecules, 298.15 K, ±0.5 kcal/mol)

| radical | anion | electron affinity (kcal/mol) |
| --- | --- | --- |
| [NH]CCc1ccncc1 | [NH-]CCc1ccncc1 | 26.8 |
| CC1CCC[N]CC1 | CC1CCC[N-]CC1 | 17.7 |
| CC#CC(CC[NH])(OC)OC | CC#CC(CC[NH-])(OC)OC | 18.3 |